## Computed conformers (gas phase, atoms numbered as in the SMILES, hydrogens last, from a machine-learned potential, ±0.4 kJ/mol)

### CS(=O)(=O)[C@@]12CCCCCC[C@H]1C[C@@H]1CC[C@@H](Cl)[C@H]1C2

conformer: shape | relative energy (kJ/mol)
1: C1-S2-C5-C6 59° | 0.0
2: C1-S2-C5-C6 52° | 4.8
3: C1-S2-C5-C6 -47° | 8.4
4: C1-S2-C5-C6 -68° | 10.7

### CC[C@@H]1C[C@@H](SC[C@@]2(NN)SCNCC[C@]2(C)CO)CCS1

1: C1-C2-C3-C4 60°; C4-C5-S6-C7 -75°; C5-S6-C7-C8 -103°; S6-C7-C8-N9 -50°; C7-C8-N9-N10 175°; C2 on C3 equatorial; S6 on C5 axial | 0.0
2: C1-C2-C3-C4 -175°; C4-C5-S6-C7 -62°; C5-S6-C7-C8 -158°; S6-C7-C8-N9 57°; C7-C8-N9-N10 47°; C2 on C3 equatorial; S6 on C5 axial; hydrogen bond N9-H···N13 1.96 Å | 3.6
3: C1-C2-C3-C4 -174°; C4-C5-S6-C7 -161°; C5-S6-C7-C8 -129°; S6-C7-C8-N9 62°; C7-C8-N9-N10 180°; C2 on C3 equatorial; S6 on C5 axial | 16.3
4: C1-C2-C3-C4 -55°; C4-C5-S6-C7 -75°; C5-S6-C7-C8 171°; S6-C7-C8-N9 35°; C7-C8-N9-N10 56°; C2 on C3 axial; S6 on C5 equatorial | 29.2
5: C1-C2-C3-C4 -174°; C4-C5-S6-C7 -63°; C5-S6-C7-C8 -151°; S6-C7-C8-N9 64°; C7-C8-N9-N10 -178°; C2 on C3 equatorial; S6 on C5 axial | 32.8

### CC[C@@H]1C[C@@H](SC[C@]2(NN)SCNCC[C@]2(C)CO)CCS1

1: C1-C2-C3-C4 -167°; C4-C5-S6-C7 60°; C5-S6-C7-C8 176°; S6-C7-C8-N9 -35°; C7-C8-N9-N10 -58°; C2 on C3 axial; S6 on C5 equatorial | 0.0
2: C1-C2-C3-C4 -166°; C4-C5-S6-C7 -168°; C5-S6-C7-C8 161°; S6-C7-C8-N9 -45°; C7-C8-N9-N10 -52°; C2 on C3 axial; S6 on C5 equatorial | 5.8
3: C1-C2-C3-C4 56°; C4-C5-S6-C7 -72°; C5-S6-C7-C8 127°; S6-C7-C8-N9 43°; C7-C8-N9-N10 180°; C2 on C3 equatorial; S6 on C5 axial | 14.8
4: C1-C2-C3-C4 -166°; C4-C5-S6-C7 -65°; C5-S6-C7-C8 -152°; S6-C7-C8-N9 -45°; C7-C8-N9-N10 -49°; C2 on C3 axial; S6 on C5 equatorial | 27.7
5: C1-C2-C3-C4 -167°; C4-C5-S6-C7 62°; C5-S6-C7-C8 -120°; S6-C7-C8-N9 58°; C7-C8-N9-N10 -77°; C2 on C3 axial; S6 on C5 equatorial | 35.4